**Isomers (calculated, gas phase, 298.15 K)**

C6H9NO3S (±0.009 eV)

{"isomer": "CSCOC(=O)/C=C/C(N)=O", "relative_enthalpy_ev": 0.000}
{"isomer": "CSCOC(=O)/C=C\\C(N)=O", "relative_enthalpy_ev": 0.049}

C9H17N3S (±0.02 eV)

{"isomer": "Cn1nc(CN)c(S)c1C(C)(C)C", "relative_enthalpy_ev": 0.000}
{"isomer": "N[C@H]1N[C@@H]2C[C@H]3NCCCC[C@]32S1", "relative_enthalpy_ev": 0.260}